Computed forces (±9 kJ/mol/nm), one bond to hydrogen stretched or pressed. Atoms in the order of the SMILES, hydrogens last

| molecule | bond | relaxed length (nm) | length (nm) | force on H, away from its neighbour (kJ/mol/nm) | energy above the relaxed shape (kJ/mol) |
| --- | --- | --- | --- | --- | --- |
| C#CC[C@@H]1NC(=O)[C@H]1c1ccc(Cl)cc1 | C10–H22 | 0.1082 | 0.1300 | -4034 | 53.5 |